Enthalpies of isomers of C11H11FO2, calculated (gas phase, 298.15 K, ±0.2 kcal/mol)

isomer: ΔH relative to the lowest isomer listed (kcal/mol)
Fc1ccc(CO/C=C/[C@@H]2CO2)cc1: 0.0
Fc1ccc(CO/C=C\[C@@H]2CO2)cc1: 0.7